Relaxed molecules: computed positions (Å); atoms in the order of the SMILES, hydrogens last

# NC/C=C/C=C/C=C\CCO

{"atoms": ["N", "C", "C", "C", "C", "C", "C", "C", "C", "C", "O", "H", "H", "H", "H", "H", "H", "H", "H", "H", "H", "H", "H", "H", "H", "H"],
 "positions": [[1.001, -0.757, 5.084], [1.406, 0.276, 4.127], [0.373, 0.607, 3.095], [0.54, 0.423, 1.776], [-0.469, 0.721, 0.783], [-0.289, 0.549, -0.541], [-1.314, 0.848, -1.52], [-1.201, 0.715, -2.855], [-0.011, 0.189, -3.595], [-0.182, -1.293, -3.923], [-0.233, -2.091, -2.756], [0.223, -0.428, 5.641], [0.669, -1.57, 4.582], [1.663, 1.167, 4.7], [2.318, -0.057, 3.63], [-0.576, 0.995, 3.457], [1.486, 0.031, 1.414], [-1.419, 1.105, 1.142], [0.659, 0.154, -0.891], [-2.252, 1.22, -1.123], [-2.066, 0.966, -3.459], [0.904, 0.314, -3.019], [0.11, 0.739, -4.53], [0.672, -1.651, -4.494], [-1.081, -1.437, -4.531], [-0.929, -1.736, -2.195]]}

Double bonds: C3=C4, C5=C6, C7=C8

Angles: N1–C2–C3 115°, C2–C3–C4 124°, C3–C4–C5 124°, C4–C5–C6 124°, C5–C6–C7 123°, C6–C7–C8 126°, C7–C8–C9 126°, C8–C9–C10 111°, C9–C10–O11 112°

C3=C4 E: C2 and C5 on opposite sides
C5=C6 E: C4 and C7 on opposite sides
C7=C8 Z: C6 and C9 on the same side

# OC[C@@H](Br)Oc1ccccc1

{"atoms": ["O", "C", "C", "Br", "O", "C", "C", "C", "C", "C", "C", "H", "H", "H", "H", "H", "H", "H", "H", "H"],
 "positions": [[-1.066, -3.274, 0.591], [-1.888, -2.526, -0.277], [-1.147, -1.306, -0.773], [-2.293, -0.393, -2.093], [-0.89, -0.507, 0.323], [0.087, 0.46, 0.243], [0.394, 1.085, 1.449], [1.37, 2.068, 1.481], [2.042, 2.431, 0.315], [1.719, 1.805, -0.88], [0.737, 0.817, -0.93], [-0.86, -2.716, 1.345], [-2.136, -3.167, -1.12], [-2.811, -2.202, 0.207], [-0.238, -1.566, -1.311], [-0.137, 0.787, 2.341], [1.607, 2.551, 2.418], [2.801, 3.197, 0.341], [2.225, 2.088, -1.792], [0.48, 0.367, -1.876]]}

Aromatic bonds: C6:C7, C6:C11, C7:C8, C8:C9, C9:C10, C10:C11

Angles: O1–C2–C3 110°, C2–C3–Br4 108°, C2–C3–O5 107°, Br4–C3–O5 112°, C3–O5–C6 120°, O5–C6–C7 115°, O5–C6–C11 124°, C7–C6–C11 121°, C6–C7–C8 120°, C7–C8–C9 120°, C8–C9–C10 119°, C9–C10–C11 121°, C6–C11–C10 119°

C3 [C@@H]: H15, Br4, O5 clockwise seen from C2